**Conformers of C[S@@](=O)/C=N\OC(=O)C[S@@](C)=O, computed (gas phase, atoms numbered as in the SMILES, hydrogens last, machine-learned potential, ±0.004 eV)**

conformer: shape, energy above the lowest (eV)
- 1: C1-S2-C4-N5 80°; C4-N5-O6-C7 -167°; N5-O6-C7-O8 2°; O6-C7-C9-S10 -91°; C7-C9-S10-C11 -64°, 0.000
- 2: C1-S2-C4-N5 79°; C4-N5-O6-C7 166°; N5-O6-C7-O8 -5°; O6-C7-C9-S10 34°; C7-C9-S10-C11 169°, 0.124
- 3: C1-S2-C4-N5 78°; C4-N5-O6-C7 157°; N5-O6-C7-O8 175°; O6-C7-C9-S10 -83°; C7-C9-S10-C11 -63°, 0.137